## Proton affinity by substituent, computed (gas phase, 298.15 K, machine-learned potential, ±2 kJ/mol)

| substituent | molecule | product | proton affinity (kJ/mol) |
| --- | --- | --- | --- |
| acetyl | CC(=O)c1nc(C(=O)O)c[nH]1 | CC(=O)c1[nH]cc(C(=O)O)[nH+]1 | 901 |
| chloro | O=C(O)c1c[nH]c(Cl)n1 | O=C(O)c1c[nH]c(Cl)[nH+]1 | 903 |
| H | O=C(O)c1c[nH]cn1 | O=C(O)c1c[nH]c[nH+]1 | 921 |
| acetoxy | CC(=O)Oc1nc(C(=O)O)c[nH]1 | CC(=O)Oc1[nH]cc(C(=O)O)[nH+]1 | 933 |
| acetamido | CC(=O)Nc1nc(C(=O)O)c[nH]1 | CC(=O)Nc1[nH]cc(C(=O)O)[nH+]1 | 935 |
| methyl | Cc1nc(C(=O)O)c[nH]1 | Cc1[nH]cc(C(=O)O)[nH+]1 | 943 |
| amino | Nc1nc(C(=O)O)c[nH]1 | Nc1[nH]cc(C(=O)O)[nH+]1 | 948 |
| isopropyl | CC(C)c1nc(C(=O)O)c[nH]1 | CC(C)c1[nH]cc(C(=O)O)[nH+]1 | 953 |